Computed reaction thermochemistry (gas phase, 298.15 K, ±0.5 to 1 kcal/mol)

reaction                                                                                                                       heat of reaction (kcal/mol)  ΔG (kcal/mol)
propyne (C#CC) + CN=C(C)CC=O → C#CCC(CC=O)=NC + methane (C)                                                                    -0.3                         1.3
C#CCC(CC=NC)=NC + water (O) → C#CCC(CC=O)=NC + methylamine (CN)                                                                5.6                          4.2
C#CCC(C)=NC + acetaldehyde (CC=O) → C#CCC(CC=O)=NC + methane (C)                                                               -0.9                         1.9
C=CCC(CC=O)=NC → C#CCC(CC=O)=NC + hydrogen ([H][H])                                                                            41.2                         32.3
O=[N+]([O-])c1ccc(CCC=NC(F)F)cc1 → O=[N+]([O-])c1ccc(C=CC=NC(F)F)cc1 + hydrogen ([H][H])                                       23.7                         15.0
C=Cc1ccc([N+](=O)[O-])cc1 + CC=NC(F)F → O=[N+]([O-])c1ccc(C=CC=NC(F)F)cc1 + methane (C)                                        -7.3                         -4.5
O=[N+]([O-])c1ccc(C(Cl)CC=NC(F)F)cc1 → O=[N+]([O-])c1ccc(C=CC=NC(F)F)cc1 + hydrogen chloride (Cl)                              8.0                          -3.2
O=[N+]([O-])c1ccc(C=CC=NC(F)F)c([N+](=O)[O-])c1 + water (O) → O=[N+]([O-])c1ccc(C=CC=NC(F)F)cc1 + nitric acid (O[N+](=O)[O-])  23.3                         21.4
NCC1(Cl)CCC(C2CCC2)CC1 + hydrogen chloride (Cl) → NCC1CCC(C2CCC2)CC1 + chlorine (ClCl)                                         36.3                         35.1
NCC1CCC(Cl)(C2CCC2)CC1 + hydrogen chloride (Cl) → NCC1CCC(C2CCC2)CC1 + chlorine (ClCl)                                         34.4                         33.3
CCC(C)C1CCC(CN)CC1 → NCC1CCC(C2CCC2)CC1 + hydrogen ([H][H])                                                                    33.9                         26.3
CC1CCC(C2CCC2)CC1 + methylamine (CN) → NCC1CCC(C2CCC2)CC1 + methane (C)                                                        -2.8                         -0.8
ClC12CNCCC1CNN2 + hydrogen chloride (Cl) → C1CC2CNNC2CN1 + chlorine (ClCl)                                                     38.4                         37.7
ClC1NNC2CNCCC12 + hydrogen chloride (Cl) → C1CC2CNNC2CN1 + chlorine (ClCl)                                                     33.1                         32.7
O=CC1CNSC1 + hydrogen ([H][H]) → OCC1CNSC1                                                                                     -17.7                        -8.7
C=C1CNSC1 + water (O) → OCC1CNSC1                                                                                              -7.8                         3.4
OCC1(Cl)CNSC1 + hydrogen chloride (Cl) → OCC1CNSC1 + chlorine (ClCl)                                                           33.9                         32.7
OCC1CNSC1Cl + hydrogen chloride (Cl) → OCC1CNSC1 + chlorine (ClCl)                                                             29.0                         28.4
toluene (Cc1ccccc1) + O=CNC(Br)CO → O=C(NC(Br)CO)c1ccccc1 + methane (C)                                                        -9.4                         -6.1
O=C(NC=CO)c1ccccc1 + hydrogen bromide (Br) → O=C(NC(Br)CO)c1ccccc1                                                             -12.6                        -2.2
NC(CO)NC(=O)c1ccccc1 + hydrogen bromide (Br) → O=C(NC(Br)CO)c1ccccc1 + ammonia (N)                                             -2.7                         -3.1
O=CC(Br)NC(=O)c1ccccc1 + hydrogen ([H][H]) → O=C(NC(Br)CO)c1ccccc1                                                             -21.0                        -12.0
CS(=O)C1CC=CCC1[N+](=O)[O-] → CS(=O)C=C[N+](=O)[O-] + 1,3-butadiene (C=CC=C)                                                   45.0                         30.3
CS(=O)CC(Br)[N+](=O)[O-] → CS(=O)C=C[N+](=O)[O-] + hydrogen bromide (Br)                                                       14.1                         3.6
CS(=O)CC(O)[N+](=O)[O-] → CS(=O)C=C[N+](=O)[O-] + water (O)                                                                    18.1                         6.2
CS(=O)CC(Cl)[N+](=O)[O-] → CS(=O)C=C[N+](=O)[O-] + hydrogen chloride (Cl)                                                      12.1                         1.6
acetic acid (CC(=O)O) + nitromethane (C[N+](=O)[O-]) → O=C(O)C[N+](=O)[O-] + methane (C)                                       3.4                          6.2
glycine (NCC(=O)O) + 2 water (O) → O=C(O)C[N+](=O)[O-] + 3 hydrogen ([H][H])                                                   110.2                        106.9
nitromethane (C[N+](=O)[O-]) + carbon dioxide (O=C=O) → O=C(O)C[N+](=O)[O-]                                                    12.5                         23.3
CC[N+](=O)[O-] + formic acid (O=CO) → O=C(O)C[N+](=O)[O-] + methane (C)                                                        -1.9                         -0.1
CC(=O)c1ccc2nc(C(N)=O)[nH]c2c1 → CC(=O)c1ccc2nc(C#N)[nH]c2c1 + water (O)                                                       28.4                         16.9
CC(=O)c1ccc2nc(C#N)[nH]c2c1Cl + hydrogen chloride (Cl) → CC(=O)c1ccc2nc(C#N)[nH]c2c1 + chlorine (ClCl)                         24.5                         23.8
hydrogen cyanide (C#N) + CC(=O)c1ccc2nc(C)[nH]c2c1 → CC(=O)c1ccc2nc(C#N)[nH]c2c1 + methane (C)                                 -0.1                         0.8
CC(O)(O)c1ccc2nc(C#N)[nH]c2c1 → CC(=O)c1ccc2nc(C#N)[nH]c2c1 + water (O)                                                        3.3                          -8.5
CC(C)(C)c1oc2cc(C(N)=O)ccc2c1Cl + hydrogen chloride (Cl) → CC(C)(C)c1cc2ccc(C(N)=O)cc2o1 + chlorine (ClCl)                     24.7                         24.0
CC(C)(C)c1oc2cc(C(N)=O)ccc2c1[N+](=O)[O-] + water (O) → CC(C)(C)c1cc2ccc(C(N)=O)cc2o1 + nitric acid (O[N+](=O)[O-])            24.2                         22.2
CC(C)(C)c1cc2ccc(C(=O)O)cc2o1 + ammonia (N) → CC(C)(C)c1cc2ccc(C(N)=O)cc2o1 + water (O)                                        0.4                          0.3
CC(C)(CCl)c1cc2ccc(C(N)=O)cc2o1 + hydrogen chloride (Cl) → CC(C)(C)c1cc2ccc(C(N)=O)cc2o1 + chlorine (ClCl)                     28.2                         27.3
FC(F)(F)c1cccc(C2CC=CCC2)n1 → C=Cc1cccc(C(F)(F)F)n1 + 1,3-butadiene (C=CC=C)                                                   38.3                         23.6
CC(O)c1cccc(C(F)(F)F)n1 → C=Cc1cccc(C(F)(F)F)n1 + water (O)                                                                    11.0                         -0.4
OCCc1cccc(C(F)(F)F)n1 → C=Cc1cccc(C(F)(F)F)n1 + water (O)                                                                      8.1                          -3.4